Calculated positions (Å) and forces (kJ/mol/Å, ±0.9), distorted molecules. Atoms in the order of the SMILES, hydrogens last

CSCC(=O)C[C@@H](O)c1ccc(N)cc1:

Energy above the relaxed shape: 485.7 kJ/mol

C1: at (-0.569, -1.402, -1.800); force (-116.2, 236.9, -653.4)
S2: at (-1.681, -2.097, -0.797); force (-147.4, -106.2, 240.5)
C3: at (-0.490, -2.958, 0.292); force (-308.3, -635.0, -376.7)
C4: at (0.453, -2.115, 0.893); force (289.1, -15.6, -7.3)
O5: at (1.604, -2.028, 0.437); force (-85.3, 17.8, 52.5)
C6: at (-0.026, -1.431, 2.043); force (-299.4, 501.5, 267.2)
C7: at (0.686, 0.025, 2.268); force (-222.8, -145.5, -489.2)
O8: at (1.993, -0.163, 2.442); force (354.6, -206.0, -127.5)
C9: at (0.350, 0.841, 0.877); force (173.5, -87.4, 331.2)
C10: at (1.401, 1.294, 0.066); force (-291.2, -70.9, 205.3)
C11: at (1.181, 2.145, -0.906); force (-435.6, 181.9, -387.0)
C12: at (-0.188, 2.522, -1.428); force (165.0, -586.3, 932.0)
N13: at (-0.429, 3.292, -2.396); force (-478.2, 308.5, -357.2)
C14: at (-1.191, 1.982, -0.514); force (-135.6, 173.9, -125.5)
C15: at (-0.916, 1.258, 0.683); force (6.1, 75.6, -311.4)
H16: at (-1.376, -0.720, -2.700); force (203.5, -213.4, 217.9)
H17: at (-0.050, -0.537, -1.557); force (121.5, 124.5, 131.7)
H18: at (0.039, -2.068, -2.437); force (-27.5, 14.6, 41.1)
H19: at (-1.237, -3.636, 0.868); force (150.8, 154.6, 7.7)
H20: at (-0.026, -3.834, -0.444); force (-49.1, 238.9, 173.4)
H21: at (0.116, -1.893, 3.015); force (-4.3, -74.1, -16.3)
H22: at (-1.217, -1.130, 1.929); force (279.3, -126.1, 23.2)
H23: at (0.235, 0.552, 3.059); force (-39.9, 47.1, 111.1)
H24: at (2.321, -0.863, 1.703); force (-119.9, 219.3, 211.6)
H25: at (2.343, 1.112, 0.349); force (322.9, -98.4, 80.4)
H26: at (1.893, 2.357, -1.601); force (246.4, 94.2, -136.0)
H27: at (0.244, 3.314, -3.094); force (76.2, 37.4, -164.7)
H28: at (-1.493, 3.343, -2.646); force (302.7, 9.0, 14.3)
H29: at (-2.291, 2.283, -0.726); force (172.7, -57.0, 30.1)
H30: at (-1.710, 0.877, 1.248); force (-103.7, -13.6, 80.9)

Bond to hydrogen, length, relaxed length, force on H away from its neighbour:
C1–H16 1.388 1.088 -364.5
C1–H17 1.038 1.088 195.4
C1–H18 1.104 1.088 -47.7
C3–H19 1.162 1.090 -183.4
C3–H20 1.235 1.088 -291.3
C6–H21 1.086 1.094 16.4
C6–H22 1.234 1.090 -302.5
C7–H23 1.052 1.091 124.2
O8–H24 1.069 0.966 -326.5
C10–H25 1.000 1.080 344.7
C11–H26 1.017 1.082 285.0
N13–H27 0.970 1.006 172.3
N13–H28 1.094 1.006 -297.2
C14–H29 1.160 1.083 -184.1
C15–H30 1.046 1.083 127.3

Cc1ccc(CP(C)(C)=O)cc1:

Energy above the relaxed shape: 160.4 kJ/mol

C1: at (-0.496, 3.898, 1.372); force (86.6, -327.0, 131.5)
C2: at (-0.347, 2.291, 1.134); force (352.9, 336.2, 55.3)
C3: at (-1.357, 1.447, 0.963); force (-353.1, -45.3, 50.2)
C4: at (-1.234, 0.045, 0.813); force (-288.1, 165.4, -5.8)
C5: at (-0.009, -0.492, 0.815); force (165.6, 1.9, 3.6)
C6: at (0.163, -1.940, 0.619); force (-5.4, -43.5, 103.4)
P7: at (0.342, -2.515, -1.008); force (-136.3, 530.4, -433.5)
C8: at (1.699, -1.603, -1.838); force (-89.7, 80.7, 517.2)
C9: at (-1.122, -1.817, -2.033); force (-79.0, -56.7, 362.6)
O10: at (0.459, -3.903, -1.215); force (42.0, -489.0, 9.1)
C11: at (1.104, 0.372, 0.990); force (20.2, 32.9, -16.5)
C12: at (0.982, 1.754, 1.139); force (-304.0, -211.3, -41.1)
H13: at (-1.359, 4.211, 0.876); force (-122.8, 72.7, -74.0)
H14: at (-0.600, 4.064, 2.466); force (0.6, -2.3, -69.7)
H15: at (0.393, 4.406, 1.032); force (11.7, 8.2, -21.3)
H16: at (-2.373, 1.899, 1.115); force (77.4, -68.6, -53.6)
H17: at (-2.216, -0.485, 0.690); force (135.7, 9.4, 15.1)
H18: at (1.066, -2.309, 1.078); force (28.8, -19.5, 60.0)
H19: at (-0.692, -2.506, 1.004); force (19.7, 3.6, 14.2)
H20: at (1.573, -0.546, -1.758); force (-23.1, 83.7, 40.2)
H21: at (1.785, -1.765, -2.800); force (26.2, -152.2, -459.5)
H22: at (2.584, -1.855, -1.297); force (91.3, -21.3, 10.4)
H23: at (-1.004, -2.109, -3.039); force (4.4, -29.7, -101.6)
H24: at (-2.051, -2.277, -1.545); force (107.0, 18.1, -98.0)
H25: at (-1.315, -0.752, -1.884); force (49.8, 2.5, -32.9)
H26: at (2.097, -0.056, 0.960); force (3.8, -9.5, 9.8)
H27: at (1.809, 2.344, 1.272); force (177.9, 130.4, 25.0)

Bond to hydrogen, length, relaxed length, force on H away from its neighbour:
C1–H13 1.043 1.088 158.5
C1–H14 1.111 1.091 -69.0
C1–H15 1.079 1.089 20.2
C3–H16 1.122 1.083 -105.0
C4–H17 1.123 1.082 -124.8
C6–H18 1.078 1.092 56.3
C6–H19 1.095 1.091 -12.2
C8–H20 1.067 1.088 88.6
C8–H21 0.979 1.089 478.8
C8–H22 1.067 1.088 86.0
C9–H23 1.054 1.089 105.7
C9–H24 1.146 1.089 -135.8
C9–H25 1.093 1.088 -10.8
C11–H26 1.082 1.082 7.0
C12–H27 1.025 1.082 221.9

C=CCc1cccc(P(C)(C)=O)c1:

Energy above the relaxed shape: 1061.9 kJ/mol

C1: at (1.822, 2.158, -1.573); force (-246.6, 1990.0, -461.0)
C2: at (1.102, 3.191, -0.902); force (228.3, -853.6, -133.2)
C3: at (0.418, 2.671, 0.349); force (241.3, -576.7, -364.8)
C4: at (0.759, 1.202, 0.892); force (-954.5, 271.5, -804.0)
C5: at (1.744, 0.808, 1.615); force (478.1, 881.3, 103.5)
C6: at (1.888, -0.398, 1.881); force (158.9, -995.8, 289.4)
C7: at (0.940, -1.418, 1.434); force (965.4, -192.0, 590.7)
C8: at (0.038, -1.055, 0.698); force (-1038.8, 224.4, -821.2)
P9: at (-1.146, -2.272, -0.026); force (-94.4, -277.5, -54.0)
C10: at (-2.845, -1.792, 0.502); force (555.2, 409.5, 387.7)
C11: at (-1.163, -2.088, -1.979); force (546.8, -1480.2, 508.7)
O12: at (-0.907, -3.716, 0.392); force (14.5, 204.9, -56.2)
C13: at (-0.233, 0.265, 0.250); force (193.5, 251.1, 225.2)
H14: at (1.967, 1.314, -1.582); force (201.1, -1498.6, 143.6)
H15: at (2.298, 2.504, -2.855); force (-117.2, -60.0, 378.5)
H16: at (0.947, 4.126, -1.280); force (-18.1, 216.6, -75.5)
H17: at (-0.508, 2.971, 0.268); force (-501.1, 59.9, 15.8)
H18: at (0.870, 3.250, 0.897); force (379.5, 587.1, 686.8)
H19: at (2.526, 1.696, 1.814); force (-142.5, -227.2, 17.3)
H20: at (2.743, -0.769, 2.472); force (-46.3, 25.2, -39.8)
H21: at (1.241, -2.472, 1.516); force (-51.9, 43.4, 48.2)
H22: at (-3.529, -2.349, 0.152); force (-467.8, -404.9, -252.7)
H23: at (-2.896, -1.710, 1.608); force (32.6, -117.5, -29.0)
H24: at (-3.061, -0.766, 0.409); force (-25.8, 141.4, -133.0)
H25: at (-0.045, -2.431, -2.177); force (-271.2, 89.7, -51.8)
H26: at (-2.092, -2.686, -2.336); force (212.3, -35.7, 55.9)
H27: at (-1.512, -1.321, -2.133); force (-444.2, 1458.6, -320.0)
H28: at (-1.128, 0.702, -0.399); force (212.7, -134.8, 145.0)

Bond to hydrogen, length, relaxed length, force on H away from its neighbour:
C1–H14 0.856 1.081 1509.4
C1–H15 1.411 1.081 -398.3
C2–H16 1.020 1.084 229.2
C3–H17 0.977 1.092 492.2
C3–H18 0.916 1.093 968.8
C5–H19 1.200 1.081 -258.2
C6–H20 1.104 1.081 -65.7
C7–H21 1.099 1.082 -52.2
C10–H22 0.949 1.090 668.0
C10–H23 1.110 1.088 -39.1
C10–H24 1.053 1.090 154.9
C11–H25 1.186 1.087 -272.9
C11–H26 1.161 1.090 -168.7
C11–H27 0.857 1.090 1544.5
C13–H28 1.189 1.085 -288.9